One bond to hydrogen stretched or pressed, computed positions (pm) and forces (nN, ±0.014). Atoms in the order of the SMILES, hydrogens last

molecule	bond	relaxed length (pm)	length (pm)	force on H, away from its neighbour (nN)	energy above the relaxed shape (zJ)
COC[C@@H]1CC[C@@H]([C@H]2CO2)CC1	C11–H28	109.2	131.0	-6.118	82
C=C(C)[C@H](O)C(=O)CS(C)(=O)=O	C1–H13	108.1	140.6	-7.642	167
COOC(=O)CBr	C6–H12	108.2	140.7	-7.514	165
N#Cc1ccc([C@@H]2CC[C@H](O)CC2)cc1	C13–H28	109.2	96.1	10.034	57

# COC[C@@H]1CC[C@@H]([C@H]2CO2)CC1

atom	x (pm)	y (pm)	z (pm)	Fx (nN)	Fy (nN)	Fz (nN)
C1	213.2	49.6	408.9	0.001	-0.053	-0.041
O2	140.7	81.6	292.6	0.016	0.005	0.025
C3	74.6	-31.3	239.9	-0.009	0.008	0.030
C4	-1.8	8.5	115.5	-0.105	-0.023	-0.044
C5	-82.0	-110.0	62.2	0.021	-0.015	-0.002
C6	-158.3	-73.3	-64.6	-0.031	0.077	0.108
C7	-64.7	-19.2	-172.4	0.251	0.077	-0.295
C8	-141.8	19.4	-295.2	-0.034	0.009	-0.049
C9	-88.7	-1.7	-429.6	-0.006	0.024	0.030
O10	-189.9	-88.0	-376.6	-0.013	-0.021	0.013
C11	15.4	99.3	-119.1	3.301	1.614	-3.576
C12	91.6	62.5	7.7	0.258	0.109	-0.236
H13	147.1	11.8	487.6	-0.009	-0.001	0.007
H14	289.5	-26.2	388.3	-0.016	0.017	-0.001
H15	261.5	140.5	443.3	0.009	0.031	0.010
H16	6.0	-72.8	315.1	0.012	0.009	-0.037
H17	147.9	-109.5	215.3	0.010	-0.006	0.002
H18	-71.8	87.9	143.7	-0.008	0.005	0.005
H19	-13.2	-192.5	40.1	-0.011	0.016	0.010
H20	-151.2	-146.1	138.6	0.006	0.000	-0.005
H21	-232.7	3.5	-40.8	0.002	-0.008	-0.001
H22	-212.7	-159.5	-103.3	0.027	0.021	-0.023
H23	4.7	-98.9	-201.0	0.001	-0.003	0.006
H24	-214.5	99.1	-281.6	0.016	0.002	0.006
H25	8.8	-47.6	-440.4	0.020	-0.011	-0.001
H26	-120.9	61.6	-511.2	-0.003	-0.005	0.011
H27	-53.4	181.6	-97.3	0.213	0.113	-0.230
H28	98.1	142.4	-211.1	-3.901	-1.974	4.280
H29	165.7	-14.7	-15.9	0.000	0.003	0.007
H30	146.2	148.6	46.1	-0.016	-0.025	-0.010

# C=C(C)[C@H](O)C(=O)CS(C)(=O)=O

atom	x (pm)	y (pm)	z (pm)	Fx (nN)	Fy (nN)	Fz (nN)
C1	-272.1	-90.5	81.8	-3.864	-1.720	4.985
C2	-201.0	21.8	92.4	-0.446	-0.134	0.639
C3	-203.6	110.8	213.0	0.035	-0.001	0.018
C4	-110.1	66.2	-20.1	-0.009	-0.073	-0.042
O5	-142.1	-2.3	-138.1	0.000	-0.021	-0.059
C6	32.3	36.9	26.3	0.110	0.032	0.096
O7	96.2	115.2	93.0	-0.064	-0.061	-0.071
C8	91.3	-97.2	-14.0	-0.061	0.011	-0.002
S9	190.5	-76.7	-160.7	0.063	-0.093	-0.030
C10	332.3	11.1	-104.3	0.004	0.034	-0.029
O11	117.0	10.5	-249.1	-0.029	0.021	-0.012
O12	231.1	-206.0	-206.2	-0.025	0.060	0.020
H13	-356.3	-131.4	186.7	4.577	2.222	-5.702
H14	-269.5	-149.9	-8.2	-0.308	-0.288	0.194
H15	-266.3	67.8	290.8	0.022	-0.015	-0.060
H16	-243.1	209.0	186.8	-0.014	0.050	-0.020
H17	-103.5	126.5	253.0	0.017	0.011	0.000
H18	-117.6	174.8	-31.7	-0.019	-0.014	0.019
H19	-73.8	16.9	-203.8	-0.013	-0.007	0.007
H20	14.7	-169.3	-42.2	0.020	0.005	0.009
H21	155.3	-136.4	64.6	0.002	0.001	0.008
H22	300.5	101.9	-53.8	-0.002	-0.007	0.003
H23	389.1	-53.4	-38.0	0.010	-0.015	0.017
H24	389.7	34.2	-193.8	-0.012	-0.001	0.014

# COOC(=O)CBr

atom	x (pm)	y (pm)	z (pm)	Fx (nN)	Fy (nN)	Fz (nN)
C1	-90.3	-175.0	-82.0	-0.032	0.004	-0.003
O2	24.2	-173.0	2.2	-0.016	0.008	0.001
O3	82.2	-42.1	-11.7	0.105	0.115	-0.072
C4	28.7	44.3	78.8	-0.207	0.225	0.601
O5	-55.9	18.5	158.8	0.001	-0.074	-0.115
C6	93.2	179.0	58.9	-0.442	3.601	5.449
Br7	-10.4	278.1	-71.5	0.107	-0.082	0.191
H8	-165.9	-105.3	-46.4	0.022	-0.007	0.002
H9	-126.9	-276.9	-73.8	-0.003	-0.014	0.007
H10	-62.4	-153.2	-185.0	0.007	-0.001	0.002
H11	194.0	171.1	20.1	0.090	0.231	0.283
H12	88.3	251.2	179.6	0.365	-4.010	-6.347

# N#Cc1ccc([C@@H]2CC[C@H](O)CC2)cc1

atom	x (pm)	y (pm)	z (pm)	Fx (nN)	Fy (nN)	Fz (nN)
N1	-38.1	-548.0	-338.2	0.000	-0.081	-0.060
C2	-34.6	-454.2	-270.5	-0.004	0.087	0.069
C3	-30.5	-338.0	-186.5	0.026	0.029	-0.057
C4	9.2	-214.9	-239.5	-0.020	-0.029	0.014
C5	13.0	-103.0	-157.9	0.004	-0.015	-0.027
C6	-22.3	-111.0	-22.9	-0.001	-0.042	0.045
C7	-17.6	11.0	65.4	-0.120	0.131	-0.037
C8	-111.7	121.2	15.6	0.002	-0.053	0.005
C9	-107.4	242.8	107.4	-0.032	-0.021	0.006
C10	33.6	296.7	122.9	0.055	-0.001	0.051
O11	72.2	347.1	-4.9	-0.031	-0.013	0.014
C12	128.8	187.4	170.2	-0.106	0.117	-0.102
C13	124.9	65.6	78.5	-5.742	6.868	-3.385
C14	-61.6	-234.6	28.4	0.025	0.042	-0.081
C15	-65.9	-347.7	-52.1	-0.025	-0.036	0.066
H16	36.4	-208.1	-343.8	0.007	0.002	-0.002
H17	43.8	-8.2	-199.9	0.001	0.007	0.001
H18	-51.2	-19.2	165.3	0.007	-0.004	-0.006
H19	-213.4	82.4	9.1	-0.027	0.010	-0.007
H20	-81.9	151.1	-85.0	-0.006	0.009	0.002
H21	-171.6	321.9	68.6	-0.003	0.009	0.002
H22	-145.0	215.6	206.4	0.011	0.011	-0.015
H23	33.0	378.5	195.7	-0.006	0.010	-0.011
H24	160.1	384.7	3.0	0.026	0.011	-0.002
H25	230.4	227.4	176.0	0.001	-0.010	0.004
H26	100.4	158.5	271.8	0.005	-0.007	0.000
H27	161.5	93.6	-20.4	-0.100	0.126	-0.049
H28	183.2	-3.0	112.1	6.059	-7.173	3.539
H29	-89.3	-242.5	132.6	-0.010	-0.006	0.034
H30	-96.6	-443.1	-11.6	0.009	0.024	-0.009